Bond dissociation enthalpy by substituent, computed (isolated molecules, 298.15 K, ±0.5 kcal/mol)

| substituent | molecule | product | bond dissociation enthalpy (kcal/mol) |
| --- | --- | --- | --- |
| chloro | CC(=O)OC(N)C(=O)NCCl | CC(=O)O[CH]C(=O)NCCl + [NH2] | 84.3 |
| nitro | CC(=O)OC(N)C(=O)NC[N+](=O)[O-] | CC(=O)O[CH]C(=O)NC[N+](=O)[O-] + [NH2] | 84.7 |
| carboxy | CC(=O)OC(N)C(=O)NCC(=O)O | CC(=O)O[CH]C(=O)NCC(=O)O + [NH2] | 85.5 |
| aminomethyl | CC(=O)OC(N)C(=O)NCCN | CC(=O)O[CH]C(=O)NCCN + [NH2] | 85.6 |
| H | CNC(=O)C(N)OC(C)=O | CNC(=O)[CH]OC(C)=O + [NH2] | 86.7 |

| substituent | molecule | product | bond dissociation enthalpy (kcal/mol) |
| --- | --- | --- | --- |
| 4-aminophenyl | Nc1ccc(C2CCOC2=O)cc1 | Nc1ccc(C2C[CH]OC2=O)cc1 + [H] | 97.2 |
| propargyl | C#CCC1CCOC1=O | C#CCC1C[CH]OC1=O + [H] | 97.5 |
| hydroxy | O=C1OCCC1O | O=C1O[CH]CC1O + [H] | 98.0 |
| carboxy | O=C(O)C1CCOC1=O | O=C(O)C1C[CH]OC1=O + [H] | 98.3 |
| chloro | O=C1OCCC1Cl | O=C1O[CH]CC1Cl + [H] | 98.4 |

| substituent | molecule | product | bond dissociation enthalpy (kcal/mol) |
| --- | --- | --- | --- |
| cyclopropyl | CC(C)CC(=O)OCC1CC1 | CC(C)CC([O])=O + [CH2]C1CC1 | 86.8 |
| trifluoromethyl | CC(C)CC(=O)OCC(F)(F)F | CC(C)CC([O])=O + [CH2]C(F)(F)F | 87.8 |
| methyl | CCOC(=O)CC(C)C | [CH2]C + CC(C)CC([O])=O | 89.3 |
| isopropyl | CC(C)COC(=O)CC(C)C | [CH2]C(C)C + CC(C)CC([O])=O | 89.9 |
| phenoxy | CC(C)CC(=O)OCOc1ccccc1 | CC(C)CC([O])=O + [CH2]Oc1ccccc1 | 90.3 |